## Conformers (computed, isolated molecules, atoms numbered as in the SMILES, hydrogens last, from a machine-learned potential, ±0.4 kJ/mol)

### CC(=O)C1CCN(C(C)=O)CC1

| conformer | shape | relative energy (kJ/mol) |
| --- | --- | --- |
| 1 | C1-C2-C4-C5 180°; C6-N7-C8-C9 14° | 0.0 |
| 2 | C1-C2-C4-C5 -176°; C6-N7-C8-C9 15° | 1.0 |
| 3 | C1-C2-C4-C5 -161°; C6-N7-C8-C9 -179° | 3.0 |
| 4 | C1-C2-C4-C5 82°; C6-N7-C8-C9 16° | 5.8 |

### C=CC(=O)OCC(F)(F)F

| conformer | shape | relative energy (kJ/mol) |
| --- | --- | --- |
| 1 | C1-C2-C3-O4 1°; C2-C3-O5-C6 -180°; C3-O5-C6-C7 179°; O5-C6-C7-F8 -61° | 0.0 |
| 2 | C1-C2-C3-O4 -1°; C2-C3-O5-C6 -177°; C3-O5-C6-C7 104°; O5-C6-C7-F8 -180° | 1.0 |
| 3 | C1-C2-C3-O4 180°; C2-C3-O5-C6 -180°; C3-O5-C6-C7 180°; O5-C6-C7-F8 61° | 1.4 |
| 4 | C1-C2-C3-O4 -177°; C2-C3-O5-C6 -177°; C3-O5-C6-C7 106°; O5-C6-C7-F8 -60° | 2.8 |

15
C=CC(=O)OCC(F)(F)F conformer 1, 0.0 kJ/mol
C -0.37 -3.20 0.54
C -0.59 -2.01 -0.02
C 0.19 -0.83 0.41
O 1.05 -0.81 1.25
O -0.20 0.27 -0.26
C 0.50 1.45 0.10
C -0.03 2.56 -0.76
F 0.17 2.33 -2.06
F -1.34 2.75 -0.58
F 0.59 3.70 -0.44
H -0.92 -4.07 0.24
H 0.38 -3.30 1.31
H -1.33 -1.86 -0.80
H 1.57 1.34 -0.08
H 0.34 1.69 1.15

15
C=CC(=O)OCC(F)(F)F conformer 2, 1.0 kJ/mol
C 1.26 2.73 0.90
C 1.25 1.40 0.82
C -0.00 0.70 0.49
O -1.07 1.20 0.28
O 0.22 -0.65 0.45
C -0.89 -1.45 0.08
C -0.71 -1.91 -1.35
F -1.76 -2.66 -1.71
F 0.39 -2.65 -1.49
F -0.62 -0.89 -2.19
H 2.17 3.27 1.13
H 0.35 3.30 0.72
H 2.13 0.80 0.99
H -0.91 -2.32 0.73
H -1.82 -0.89 0.15

15
C=CC(=O)OCC(F)(F)F conformer 3, 1.4 kJ/mol
C -1.70 -2.07 0.24
C -1.05 -1.59 1.30
C -0.10 -0.46 1.24
O 0.49 -0.01 2.19
O 0.03 0.05 -0.01
C 0.94 1.13 -0.09
C 0.97 1.56 -1.53
F -0.22 1.95 -1.97
F 1.40 0.58 -2.33
F 1.81 2.59 -1.67
H -2.38 -2.90 0.34
H -1.56 -1.63 -0.74
H -1.17 -2.01 2.29
H 0.60 1.97 0.52
H 1.94 0.84 0.22

15
C=CC(=O)OCC(F)(F)F conformer 4, 2.8 kJ/mol
C 0.31 -1.79 -2.00
C -0.84 -1.22 -1.65
C -0.95 -0.10 -0.70
O -1.99 0.39 -0.34
O 0.27 0.34 -0.27
C 0.26 1.37 0.69
C 0.62 0.80 2.04
F -0.24 -0.13 2.42
F 1.84 0.25 2.03
F 0.62 1.77 2.95
H 0.32 -2.62 -2.69
H 1.25 -1.45 -1.59
H -1.79 -1.55 -2.04
H -0.72 1.84 0.75
H 1.02 2.10 0.41

### CC(=O)N1CCN(CO)CC1

| conformer | shape | relative energy (kJ/mol) |
| --- | --- | --- |
| 1 | C1-C2-N4-C5 -1°; C6-N7-C8-O9 60°; N7-C8-O9-H21 76° | 0.0 |
| 2 | C1-C2-N4-C5 178°; C6-N7-C8-O9 -167°; N7-C8-O9-H21 55° | 0.0 |
| 3 | C1-C2-N4-C5 -7°; C6-N7-C8-O9 -167°; N7-C8-O9-H21 53° | 1.0 |
| 4 | C1-C2-N4-C5 -9°; C6-N7-C8-O9 -69°; N7-C8-O9-H21 151° | 12.1 |
| 5 | C1-C2-N4-C5 -176°; C6-N7-C8-O9 -168°; N7-C8-O9-H21 -149° | 12.2 |

### CN(Nc1nnc(C(N)=O)c(F)n1)C(=O)Nc1cncs1

| conformer | shape | relative energy (kJ/mol) |
| --- | --- | --- |
| 1 | C1-N2-N3-C4 -63°; N2-N3-C4-N5 -20°; N6-C7-C8-N9 2°; C7-C8-N9-H26 -177°; C1-N2-C14-O15 -16° | 0.0 |
| 2 | C1-N2-N3-C4 -63°; N2-N3-C4-N5 -19°; N6-C7-C8-N9 3°; C7-C8-N9-H26 -177°; C1-N2-C14-O15 -16° | 0.0 |
| 3 | C1-N2-N3-C4 62°; N2-N3-C4-N5 -159°; N6-C7-C8-N9 4°; C7-C8-N9-H26 -4°; C1-N2-C14-O15 15° | 0.2 |
| 4 | C1-N2-N3-C4 -92°; N2-N3-C4-N5 -159°; N6-C7-C8-N9 3°; C7-C8-N9-H26 -179°; C1-N2-C14-O15 165° | 5.6 |

### C/N=C(/CSC)C(C)=O

| conformer | shape | relative energy (kJ/mol) |
| --- | --- | --- |
| 1 | N2-C3-C4-S5 121°; C3-C4-S5-C6 -58°; N2-C3-C7-C8 135° | 0.0 |
| 2 | N2-C3-C4-S5 110°; C3-C4-S5-C6 -67°; N2-C3-C7-C8 -73° | 0.5 |
| 3 | N2-C3-C4-S5 129°; C3-C4-S5-C6 102°; N2-C3-C7-C8 -68° | 6.4 |
| 4 | N2-C3-C4-S5 -119°; C3-C4-S5-C6 -168°; N2-C3-C7-C8 -138° | 11.6 |

### CO[C@@H](c1nncc2c1C[C@@H]2B(O)O)[C@H]1NCCCO1

| conformer | shape | relative energy (kJ/mol) |
| --- | --- | --- |
| 1 | C1-O2-C3-C4 147°; O2-C3-C4-N5 -156°; C10-C11-B12-O13 94°; C11-B12-O13-H29 3°; C11-B12-O14-H30 -3°; C3 on C15 equatorial | 0.0 |
| 2 | C1-O2-C3-C4 77°; O2-C3-C4-N5 -117°; C10-C11-B12-O13 -81°; C11-B12-O13-H29 -4°; C11-B12-O14-H30 4°; C3 on C15 axial | 16.8 |
| 3 | C1-O2-C3-C4 71°; O2-C3-C4-N5 -149°; C10-C11-B12-O13 176°; C11-B12-O13-H29 176°; C11-B12-O14-H30 -177°; C3 on C15 axial | 17.6 |